Reaction enthalpies from bond strengths, computed (isolated molecules, 298.15 K, bond dissociation enthalpies in kJ/mol, ±2 kJ/mol):

O=CCC=NCCO + hydrogen chloride (Cl) -> OCCl + CN=CCC=O
Broken: C-C in O=CCC=NCCO 322, Cl-H in hydrogen chloride (Cl) 431
Formed: C-Cl in OCCl 348, C-H in CN=CCC=O 373
ΔH = 753 - 721 = 32 kJ/mol

NC(=O)c1csc(S)n1 + methane (C) -> Cc1csc(S)n1 + formamide (NC=O)
Broken: C-C in NC(=O)c1csc(S)n1 444, C-H in methane (C) 438
Formed: C-C in Cc1csc(S)n1 449, C-H in formamide (NC=O) 393
ΔH = 882 - 842 = 40 kJ/mol